Reaction enthalpies from bond strengths, computed (isolated molecules, 298.15 K, bond dissociation enthalpies in kJ/mol, from a machine-learned potential, ±2 kJ/mol)

CCc1ccc(C=O)o1 + chlorine, ClCl → O=Cc1ccc(CCl)o1 + chloromethane, CCl; broken C-C in CCc1ccc(C=O)o1 309, Cl-Cl in chlorine, ClCl 242; formed C-Cl in O=Cc1ccc(CCl)o1 274, C-Cl in chloromethane, CCl 350; ΔH 551 - 624 = -73 kJ/mol